## Calculated acidities (gas phase, 298.15 K, machine-learned potential, ±0.02 eV)

### CSCCC(CO)CCN

ion formed,atom,deprotonation enthalpy (eV)
CSCCC(C[O-])CCN,O,15.801

### CSCCC(COC(C)=O)OC(C)=O

ion formed,atom,deprotonation enthalpy (eV)
[CH2-]C(=O)OCC(CCSC)OC(C)=O,C,15.645
[CH2-]C(=O)OC(CCSC)COC(C)=O,C,15.729

### CSCCC(Cl)CCN

ion formed,atom,deprotonation enthalpy (eV)
CSCCC(Cl)CC[NH-],N,16.547

### CSCCC(S)CN(C)C

ion formed,atom,deprotonation enthalpy (eV)
CSCCC([S-])CN(C)C,S,14.969

### N#CC(CCN)CCCl

ion formed,atom,deprotonation enthalpy (eV)
N#C[C-](CCN)CCCl,C,15.820
N#CC(CC[NH-])CCCl,N,16.484

### N#CC(CCN)CCc1ccccc1

ion formed,atom,deprotonation enthalpy (eV)
N#C[C-](CCN)CCc1ccccc1,C,15.950
N#CC(CC[NH-])CCc1ccccc1,N,16.495

### N#CCC(CCN)C(F)(F)F

ion formed,atom,deprotonation enthalpy (eV)
N#C[CH-]C(CCN)C(F)(F)F,C,15.609
N#CCC(CC[NH-])C(F)(F)F,N,16.398

### N#CCCC(CBr)Cc1ccccc1

ion formed,atom,deprotonation enthalpy (eV)
N#C[CH-]CC(CBr)Cc1ccccc1,C,15.863